# Bond lengths and angles of CC(C)c1cc(C(=O)O)no1 (computed, gas phase, atoms numbered as in the SMILES, hydrogens last)

{"bond": "C1-C2", "length_angstrom": 1.528}
{"bond": "C2-C3", "length_angstrom": 1.529}
{"bond": "C2-C4", "length_angstrom": 1.490}
{"bond": "C4:C5", "length_angstrom": 1.357}
{"bond": "C5:C6", "length_angstrom": 1.415}
{"bond": "C6-C7", "length_angstrom": 1.488}
{"bond": "C7=O8", "length_angstrom": 1.198}
{"bond": "C7-O9", "length_angstrom": 1.340}
{"bond": "C6:N10", "length_angstrom": 1.309}
{"bond": "N10:O11", "length_angstrom": 1.378}
{"bond": "O11:C4", "length_angstrom": 1.354}
{"bond": "C1-H12", "length_angstrom": 1.089}
{"bond": "C1-H13", "length_angstrom": 1.089}
{"bond": "C1-H14", "length_angstrom": 1.089}
{"bond": "C2-H15", "length_angstrom": 1.091}
{"bond": "C3-H16", "length_angstrom": 1.089}
{"bond": "C3-H17", "length_angstrom": 1.089}
{"bond": "C3-H18", "length_angstrom": 1.089}
{"bond": "C5-H19", "length_angstrom": 1.074}
{"bond": "O9-H20", "length_angstrom": 0.968}

{"angle": "C1-C2-C3", "value_degrees": 111.2}
{"angle": "C1-C2-C4", "value_degrees": 111.0}
{"angle": "C3-C2-C4", "value_degrees": 110.7}
{"angle": "C2-C4-C5", "value_degrees": 133.8}
{"angle": "C2-C4-O11", "value_degrees": 116.6}
{"angle": "C5-C4-O11", "value_degrees": 109.6}
{"angle": "C4-C5-C6", "value_degrees": 103.5}
{"angle": "C5-C6-C7", "value_degrees": 128.6}
{"angle": "C5-C6-N10", "value_degrees": 112.1}
{"angle": "C7-C6-N10", "value_degrees": 119.3}
{"angle": "C6-C7-O8", "value_degrees": 122.5}
{"angle": "C6-C7-O9", "value_degrees": 114.9}
{"angle": "O8-C7-O9", "value_degrees": 122.6}
{"angle": "C6-N10-O11", "value_degrees": 105.7}